Reaction enthalpies from bond strengths (calculated, isolated molecules, 298.15 K, bond dissociation enthalpies in kJ/mol, machine-learned potential, ±2 kJ/mol):

CCC(C)(C)CC=O + methane, C → propanal, CCC=O + CCC(C)C: ΔH 13.7 kJ/mol
  broken: C-C in CCC(C)(C)CC=O 330.4, C-H in methane, C 438.0
  formed: C-C in propanal, CCC=O 349.2, C-H in CCC(C)C 405.5